Geometry and vibrations (calculated, isolated molecules, Å, at the energy minimum):

**CC(=O)CCOC(=O)OCS, C6H10O4S**

21
CC(=O)CCOC(=O)OCS
C 2.030 1.981 2.296
C 0.742 1.690 1.577
O 0.324 2.390 0.685
C -0.033 0.470 2.049
C -0.941 -0.082 0.983
O -0.079 -0.679 -0.002
C -0.703 -1.092 -1.098
O -1.886 -1.024 -1.310
O 0.209 -1.610 -1.924
C -0.326 -2.060 -3.170
S -0.681 -0.742 -4.336
H 2.764 1.222 2.023
H 1.888 1.919 3.375
H 2.400 2.962 2.019
H 0.653 -0.298 2.408
H -0.632 0.786 2.907
H -1.524 0.707 0.515
H -1.611 -0.844 1.374
H 0.457 -2.668 -3.609
H -1.218 -2.651 -2.993
H -1.834 -0.375 -3.768

Harmonic vibrations (cm^-1): 20, 31, 49, 78, 104, 138, 162, 172, 265, 288, 314, 353, 376, 448, 474, 543, 607, 703, 748, 768, 803, 814, 836, 956, 964, 970, 1022, 1058, 1087, 1116, 1158, 1203, 1246, 1287, 1306, 1314, 1374, 1387, 1407, 1433, 1456, 1472, 1474, 1486, 1512, 1784, 1797, 2716, 3042, 3045, 3082, 3098, 3109, 3113, 3146, 3166, 3182
Zero-point energy: 4.405 eV
Entropy at 298.15 K (vibrations below 60 cm^-1 counted as 60): 472.1 J/(mol K)
Rotational constants (GHz): 1.981, 0.391, 0.367

**CC(C)(CC[C@@H](O)OC(F)(F)F)c1cccc(B(O)O)c1, C13H18BF3O4**

39
CC(C)(CC[C@@H](O)OC(F)(F)F)c1cccc(B(O)O)c1
C 1.490 1.375 -1.493
C 0.631 0.159 -1.123
C 0.102 -0.501 -2.403
C -0.544 0.609 -0.242
C -1.460 1.653 -0.869
C -2.617 1.975 0.040
O -2.134 2.541 1.207
O -3.444 2.927 -0.678
C -4.740 2.902 -0.370
F -4.958 2.999 0.957
F -5.343 3.915 -0.960
F -5.344 1.772 -0.758
C 1.503 -0.853 -0.378
C 2.641 -1.372 -1.008
C 3.465 -2.289 -0.373
C 3.165 -2.715 0.916
C 2.038 -2.229 1.578
B 1.653 -2.687 3.023
O 0.557 -2.128 3.609
O 2.346 -3.622 3.741
C 1.225 -1.299 0.913
H 0.927 2.078 -2.106
H 2.369 1.075 -2.063
H 1.830 1.893 -0.596
H -0.472 0.207 -3.000
H 0.920 -0.862 -3.024
H -0.537 -1.351 -2.162
H -0.156 1.016 0.693
H -1.143 -0.268 0.019
H -1.876 1.306 -1.813
H -0.933 2.588 -1.057
H -3.230 1.094 0.244
H -2.858 2.644 1.829
H 2.895 -1.054 -2.010
H 4.340 -2.669 -0.882
H 3.827 -3.429 1.393
H 0.411 -2.479 4.490
H 3.095 -3.986 3.271
H 0.360 -0.933 1.444

Harmonic vibrations (cm^-1): 13, 23, 30, 36, 39, 61, 88, 110, 127, 142, 152, 176, 181, 249, 260, 265, 280, 307, 335, 346, 358, 378, 386, 402, 416, 426, 462, 496, 497, 521, 535, 536, 539, 599, 600, 630, 677, 690, 696, 703, 719, 785, 800, 811, 869, 891, 929, 939, 942, 954, 994, 997, 1002, 1016, 1028, 1030, 1033, 1069, 1076, 1111, 1122, 1140, 1159, 1163, 1188, 1201, 1242, 1250, 1257, 1270, 1308, 1315, 1326, 1339, 1358, 1361, 1380, 1402, 1403, 1414, 1423, 1425, 1455, 1479, 1487, 1488, 1503, 1505, 1512, 1519, 1529, 1629, 1648, 3019, 3035, 3038, 3054, 3069, 3087, 3110, 3115, 3117, 3122, 3128, 3149, 3179, 3197, 3217, 3842, 3863, 3895
Zero-point energy: 8.443 eV
Entropy at 298.15 K (vibrations below 60 cm^-1 counted as 60): 634.5 J/(mol K)
Rotational constants (GHz): 0.525, 0.115, 0.100

**NC(=O)c1cc(N)on1, C4H5N3O2**

14
NC(=O)c1cc(N)on1
N -0.647 1.856 -2.119
C -1.074 1.387 -0.927
O -2.078 1.766 -0.355
C -0.204 0.334 -0.327
C -0.413 -0.324 0.905
C 0.644 -1.179 0.969
N 1.025 -2.153 1.854
O 1.424 -1.053 -0.117
N 0.873 -0.075 -0.952
H -1.202 2.544 -2.591
H 0.179 1.478 -2.544
H -1.219 -0.179 1.598
H 2.003 -2.385 1.815
H 0.689 -2.016 2.791

Harmonic vibrations (cm^-1): 58, 142, 171, 245, 249, 331, 362, 396, 525, 562, 574, 642, 651, 707, 748, 768, 806, 949, 1008, 1019, 1083, 1106, 1153, 1324, 1395, 1513, 1534, 1626, 1628, 1682, 1770, 3298, 3582, 3600, 3692, 3745
Zero-point energy: 2.768 eV
Entropy at 298.15 K (vibrations below 60 cm^-1 counted as 60): 374.8 J/(mol K)
Rotational constants (GHz): 4.683, 1.056, 0.862

**N#CCC[C@@H](CN)c1ccc(Cl)cc1, C11H13ClN2**

27
N#CCC[C@@H](CN)c1ccc(Cl)cc1
N -0.265 -2.905 -2.443
C 0.524 -2.420 -1.751
C 1.478 -1.779 -0.845
C 0.865 -1.529 0.536
C -0.417 -0.696 0.481
C -1.032 -0.545 1.873
N -1.394 -1.852 2.414
C -0.183 0.648 -0.163
C -0.764 0.961 -1.391
C -0.547 2.192 -2.001
C 0.265 3.123 -1.370
Cl 0.539 4.663 -2.114
C 0.864 2.838 -0.150
C 0.637 1.603 0.444
H 1.789 -0.839 -1.303
H 2.358 -2.415 -0.764
H 0.645 -2.476 1.026
H 1.609 -1.012 1.145
H -1.141 -1.236 -0.138
H -0.298 -0.097 2.546
H -1.873 0.153 1.806
H -1.690 -1.767 3.376
H -2.178 -2.235 1.902
H -1.391 0.229 -1.883
H -1.000 2.428 -2.952
H 1.495 3.575 0.325
H 1.108 1.388 1.394

Harmonic vibrations (cm^-1): 29, 38, 61, 85, 106, 150, 163, 199, 232, 248, 299, 304, 340, 371, 405, 416, 468, 489, 539, 588, 641, 683, 736, 774, 824, 841, 847, 858, 868, 945, 964, 984, 1005, 1024, 1034, 1058, 1097, 1118, 1122, 1132, 1178, 1198, 1200, 1225, 1264, 1305, 1320, 1332, 1347, 1359, 1380, 1395, 1423, 1446, 1479, 1498, 1515, 1532, 1619, 1646, 1662, 2294, 2997, 3021, 3048, 3063, 3067, 3107, 3120, 3176, 3179, 3210, 3212, 3505, 3593
Zero-point energy: 6.013 eV
Entropy at 298.15 K (vibrations below 60 cm^-1 counted as 60): 496.8 J/(mol K)
Rotational constants (GHz): 0.977, 0.322, 0.273

**Cl[C@@H]1CS[C@H]2CCC[C@@]12NCN1CCCC[C@@H]1Br, C13H22BrClN2S**

40
Cl[C@@H]1CS[C@H]2CCC[C@@]12NCN1CCCC[C@@H]1Br
Cl 0.376 -0.516 -2.983
C 0.820 -1.157 -1.358
C 1.590 -2.453 -1.538
S 0.351 -3.785 -1.683
C -1.061 -2.751 -1.168
C -1.889 -3.376 -0.038
C -1.330 -2.785 1.278
C -0.121 -1.937 0.867
C -0.452 -1.475 -0.559
N -1.487 -0.456 -0.531
C -1.420 0.615 0.421
N -0.186 1.411 0.408
C 0.088 2.081 1.677
C 1.484 2.681 1.679
C 1.667 3.618 0.492
C 1.335 2.885 -0.799
C -0.013 2.202 -0.727
Br -1.453 3.709 -0.865
H 1.415 -0.380 -0.884
H 2.209 -2.430 -2.429
H 2.226 -2.631 -0.673
H -1.660 -2.521 -2.047
H -2.934 -3.102 -0.165
H -1.827 -4.462 -0.062
H -2.086 -2.163 1.756
H -1.045 -3.558 1.990
H 0.770 -2.560 0.840
H 0.086 -1.105 1.537
H -1.711 -0.138 -1.463
H -1.514 0.215 1.429
H -2.281 1.265 0.241
H -0.659 2.865 1.857
H -0.009 1.337 2.468
H 1.645 3.211 2.618
H 2.216 1.871 1.628
H 2.688 3.998 0.454
H 1.002 4.476 0.596
H 1.352 3.554 -1.657
H 2.072 2.095 -0.978
H -0.253 1.651 -1.628

Harmonic vibrations (cm^-1): 17, 34, 56, 77, 88, 98, 116, 131, 148, 183, 210, 254, 272, 310, 328, 345, 362, 369, 376, 406, 435, 477, 493, 532, 542, 591, 624, 668, 680, 691, 706, 715, 749, 787, 805, 841, 847, 879, 883, 919, 926, 931, 935, 984, 994, 1001, 1019, 1051, 1065, 1068, 1083, 1090, 1104, 1115, 1135, 1162, 1164, 1172, 1196, 1206, 1207, 1218, 1234, 1251, 1260, 1271, 1282, 1285, 1290, 1309, 1315, 1321, 1339, 1351, 1352, 1362, 1366, 1384, 1394, 1397, 1424, 1464, 1476, 1486, 1487, 1489, 1494, 1500, 1507, 1513, 1515, 1530, 2982, 3016, 3026, 3032, 3049, 3062, 3066, 3072, 3077, 3084, 3090, 3091, 3095, 3100, 3104, 3114, 3116, 3122, 3132, 3137, 3174, 3565
Zero-point energy: 9.412 eV
Entropy at 298.15 K (vibrations below 60 cm^-1 counted as 60): 570.8 J/(mol K)
Rotational constants (GHz): 0.506, 0.163, 0.158